Deprotonation enthalpies of O=C(O)C=C[N+](=O)[O-] (computed, isolated molecules, 298.15 K, from a machine-learned potential, ±0.5 kcal/mol)

| ion formed | atom | deprotonation enthalpy (kcal/mol) |
| --- | --- | --- |
| O=C([O-])C=C[N+](=O)[O-] | O | 327.0 |